Geometry, computed (isolated molecules, Å, at the energy minimum):

15
C6H5N3S
C 0.0938 -1.1487 -0.1776
C -1.0546 0.9016 0.4005
C 1.2716 -0.4000 -0.2798
N 3.4367 -0.0548 -0.6531
C 0.1011 1.6431 0.2980
H -1.9785 1.3942 0.6748
H -2.3104 -2.0768 -0.1338
N 2.5070 -0.9209 -0.6154
N -2.2696 -1.1921 0.3437
C 1.2865 0.9812 -0.0474
H 0.0859 2.7070 0.4824
H -3.1000 -0.6482 0.1806
C -1.0756 -0.4940 0.1629
H 0.1168 -2.2138 -0.3610
S 2.8893 1.5220 -0.2748
SMILES: Nc1ccc2snnc2c1

41
C16H22N2O
H 4.0526 3.6409 -0.0624
H -3.3768 -1.1787 -0.4323
C 3.8243 2.8714 -0.7864
N 4.9827 1.7622 -4.1112
H -5.0876 -0.6579 1.1672
C -1.8376 0.1081 0.3152
H -1.1315 -3.4100 1.8950
H -4.3292 0.9146 0.9521
H -3.5140 -2.6990 1.4044
H -3.0415 -2.0822 3.6230
H -1.5880 0.6267 1.2483
H 0.0339 -1.2132 1.8108
H 5.3267 3.5354 -2.1664
C 2.8167 1.9505 -0.5220
C -1.3927 -2.6930 1.1139
H -2.0981 0.8741 -0.4194
H 0.4224 1.1810 -0.0701
H -3.2277 0.7663 3.0701
C -4.1572 -0.1041 1.3013
C -0.2370 -1.7251 0.8832
C 1.4896 -0.0915 -1.2543
C -2.6927 -1.9797 1.4728
H -0.8483 -1.1806 -1.0920
C 4.5506 2.8081 -1.9666
H -1.7426 -1.0035 3.1680
C -2.7341 -1.3512 2.8765
H 5.9004 2.1732 -4.0794
C 4.2893 1.8031 -2.9019
H -4.5741 -0.2842 3.4395
C 3.2850 0.8753 -2.6318
H -1.5465 -3.2714 0.1988
O 1.5351 -1.1721 -1.8242
H 2.2881 1.9916 0.4199
N 0.4797 0.2393 -0.4129
H 0.6458 -2.2613 0.5364
C -3.7182 -0.1618 2.7784
C -3.0377 -0.8110 0.5392
H 4.9991 0.8552 -4.5465
C -0.6199 -0.6726 -0.1510
C 2.5461 0.9517 -1.4570
H 3.0650 0.0753 -3.3260
SMILES: Nc1cccc(C(=O)N[C@H]2CC[C@H]3CCC[C@H]3C2)c1

41
C16H22N2O
H -1.1147 1.8643 -6.6073
C 0.6517 -0.9317 3.1350
C -1.6032 -1.0000 3.9192
H -2.1242 0.6909 -2.6187
C 1.2249 0.4616 1.0990
H 1.8627 0.1074 -4.0611
H -2.5096 -0.4451 4.1592
C -0.7124 -0.2874 2.9060
H -0.6222 0.7658 3.1990
H 2.1688 0.5973 3.0402
C 0.4210 -0.2170 -1.9131
H 1.4457 -1.7524 5.0088
C -0.6959 -1.2259 5.1507
C -1.3794 0.8054 -3.3935
H -2.7612 1.6673 -4.7880
H 1.2402 1.7914 -7.1901
H -1.9118 -1.9596 3.4987
H -0.8243 -2.2315 5.5474
N -0.3094 0.0823 -0.8088
O 1.4138 -0.9281 -1.8666
C 0.4968 1.0174 -5.4654
H -1.7271 -1.2675 1.2608
H 0.4518 -1.3905 0.3806
C 0.7526 -0.9890 4.6581
H 1.1205 -0.0272 5.0221
N 1.4127 1.0657 -6.5154
C 0.0870 -0.3710 0.5111
H 2.5788 -0.8590 2.1564
H -0.9977 0.8107 -0.8746
H 0.5898 -1.9575 2.7515
C -1.7437 1.3421 -4.6233
C 0.8589 0.4726 -4.2345
H 2.0177 0.5535 0.3583
H 0.8463 1.4679 1.3007
H -1.7746 0.4853 1.1905
C 1.7583 -0.1804 2.3925
H 2.3765 1.0467 -6.2277
C -0.0664 0.3748 -3.2015
H -0.9458 -0.5358 5.9552
C -0.8181 1.4532 -5.6509
C -1.1351 -0.3671 1.4396
SMILES: Nc1cccc(C(=O)N[C@H]2CC[C@H]3CCC[C@@H]3C2)c1

41
C16H22N2O
H -3.5377 -3.3266 0.1515
N 0.1393 0.6133 -0.5977
C 0.1823 3.0851 -2.0993
H 3.4560 2.4340 -1.5485
C 2.5807 2.9991 -1.8401
H 4.0172 5.6387 -3.0986
H 1.7242 -0.5066 1.2640
H 0.2237 0.0210 2.0244
C -2.8500 -3.9974 2.1442
H -1.4795 -1.6832 2.7448
H 0.9569 -2.1170 3.0403
H -0.5485 1.3164 -0.3933
C 0.2996 4.3755 -2.6032
C 2.6990 4.2952 -2.3385
H -0.5840 4.9117 -2.9197
C 1.5423 4.9820 -2.7173
C -1.4863 -1.0607 0.0954
H 1.0032 -2.8834 1.4596
C -0.9838 -2.4509 2.1341
H -1.3174 -3.9143 3.7349
C -3.0441 -2.9293 1.0374
C -0.0069 -0.6941 0.0167
H 0.5016 -1.4008 -0.6426
C 1.3335 2.3992 -1.7124
H -3.5663 -3.8507 2.9508
H -1.9222 -1.0495 -0.9058
H -2.0165 -0.3100 0.6945
C -1.6351 -2.4181 0.7551
H 1.6214 5.9894 -3.1049
H -0.7884 2.6119 -2.0545
H -1.1128 -3.1598 0.1361
C 0.6698 -0.7511 1.3887
N 3.9458 4.9169 -2.4013
C 1.3055 1.0017 -1.1732
C -1.3983 -3.8228 2.6525
C 0.4933 -2.1171 2.0524
H -3.6562 -2.1043 1.4090
H -3.0107 -5.0024 1.7577
H -0.7470 -4.5805 2.2107
O 2.2740 0.2607 -1.2549
H 4.7226 4.2791 -2.4493
SMILES: Nc1cccc(C(=O)N[C@H]2CC[C@@H]3CCC[C@H]3C2)c1

22
C8H7N5O2
H -4.0502 -1.5061 -0.0661
C -3.0292 -1.1468 -0.0593
H -3.4361 0.4108 1.3450
C 0.9847 0.2258 -0.0858
N 4.4524 2.0185 1.4340
O 1.1924 1.3337 0.7140
H -1.6761 -3.4443 -1.9534
C -2.0720 -1.7848 -0.8552
H 0.0030 -1.7712 -1.4459
H 4.8488 3.4361 0.0234
N 2.9405 2.6944 -0.0582
C -0.4257 -0.2150 -0.0460
H -3.2387 -3.3583 -1.3870
N 3.3573 1.3409 1.6710
C -0.7643 -1.3066 -0.8414
H -1.1028 1.2587 1.3663
N -2.4346 -2.8372 -1.6926
O 1.8688 -0.2762 -0.7157
C -2.6816 -0.0624 0.7334
C -1.3777 0.4180 0.7501
N 4.1719 2.8025 0.4124
C 2.4691 1.7691 0.7568
SMILES: Nc1cccc(C(=O)Oc2nn[nH]n2)c1

24
C11H10N2O
C -0.7946 3.0255 -0.6490
C -1.7363 0.9100 -0.0074
H -2.5610 0.3078 0.3506
C -0.5301 0.2826 -0.3089
C 2.0412 -3.6192 0.7128
N -3.0596 2.9257 0.2118
H 2.2730 -0.3417 0.8909
C 2.7956 -2.5043 1.0246
O -1.4638 -1.8900 -0.3102
H 3.7973 -2.5126 1.4161
H 0.0494 -3.7586 -0.0178
H -0.8936 4.0962 -0.7746
C 2.0044 -1.3715 0.7384
H 2.2781 -4.6656 0.7830
H 1.2180 2.9783 -1.3645
H -3.8714 2.3314 0.2096
C 0.5460 1.0225 -0.7985
C -0.4679 -1.1960 -0.1393
C -1.8783 2.2864 -0.1641
H 1.4669 0.5320 -1.0747
C 0.3978 2.3944 -0.9714
H -3.2356 3.7928 -0.2670
C 0.7871 -1.8288 0.2543
N 0.8374 -3.1973 0.2552
SMILES: Nc1cccc(C(=O)c2ccc[nH]2)c1